Bird cut from diamond, C28H34, heated, 1.5 ps at each temperature, computed:

| temperature (K) | bonds left from before heating | pieces | outcome |
| --- | --- | --- | --- |
| 300 | 100% | 1 | holds its shape |
| 700 | 100% | 1 | holds its shape |
| 1100 | 100% | 1 | holds its shape |
| 1600 | 100% | 1 | holds its shape |
| 2200 | 100% | 1 | holds its shape |


Octopus cut from magnesium oxide, Mg25O25, heated, 1.5 ps at each temperature:

temperature (K),bonds left from before heating,pieces,outcome
300,97%,1,bends but holds
700,99%,1,bends but holds
1100,96%,1,bends but holds
1600,96%,1,bends but holds
2200,87%,1,bends but holds

Relaxed (Å):
O -7.60 7.14 0.10
Mg -6.32 5.82 -0.23
O -3.50 -5.38 0.40
Mg -4.37 -3.90 -0.05
O -5.10 4.58 -0.54
Mg -3.92 3.27 -0.95
O -4.14 -2.29 -0.92
Mg -3.75 -0.46 -0.75
O -3.78 1.37 -0.89
O 0.07 -5.72 -0.04
Mg -1.79 -5.47 -0.29
O -1.52 -4.17 -1.79
O -1.86 -2.24 -3.87
Mg -2.53 -2.52 -2.03
Mg -1.11 -0.56 -3.46
O -1.87 -0.67 -1.49
Mg -2.00 1.41 -1.66
O -2.05 3.46 -1.60
Mg 0.47 -4.39 -1.38
Mg -0.93 -3.84 -3.63
O 0.90 -3.95 -3.24
O -1.08 1.43 -3.48
Mg -0.04 -0.45 -0.80
O 1.78 -0.30 0.08
Mg -1.06 3.42 -3.30
O -0.14 1.50 -0.83
Mg -0.46 3.42 -0.52
O 2.64 -7.06 5.40
Mg 3.41 -6.54 3.77
O 2.91 -5.72 2.14
Mg 1.58 -5.23 0.95
O 1.86 -3.55 -0.17
Mg 1.77 -2.33 -3.22
Mg 0.78 1.40 -2.76
O 0.82 -0.64 -2.71
Mg 1.72 1.76 -0.16
Mg 1.85 4.41 -1.86
O 1.37 3.68 -0.14
O 3.56 4.52 -2.56
O 3.38 -2.02 -2.29
Mg 1.73 -2.01 0.96
Mg 2.72 -0.39 -1.66
Mg 4.05 2.58 -2.71
O 2.64 1.52 -1.98
O 5.17 -6.43 2.94
Mg 4.68 -5.36 1.40
O 4.90 -4.38 -0.10
Mg 3.69 -3.43 -1.06
Mg 5.21 4.68 -3.38
O 5.68 2.95 -3.54